Computed heats of reaction (gas phase, 298.15 K, ±0.03 eV)

{"reaction": "CP(C)c1cc(C(F)F)no1 + ClCl = CP(CCl)c1cc(C(F)F)no1 + Cl", "type": "chlorination of a saturated carbon", "heat_of_reaction_ev": -1.104, "gibbs_energy_of_reaction_ev": -1.068}
{"reaction": "CP(C)c1cc(C(F)F)no1 + O[N+](=O)[O-] = CP(C)c1onc(C(F)F)c1[N+](=O)[O-] + O", "type": "nitration of the aromatic ring with nitric acid", "heat_of_reaction_ev": -0.936, "gibbs_energy_of_reaction_ev": -0.848}
{"reaction": "CP(C)c1cc(C(N)=O)no1 + O = CP(C)c1cc(C(=O)O)no1 + N", "type": "hydrolysis of the C(=O)-N bond", "heat_of_reaction_ev": 0.231, "gibbs_energy_of_reaction_ev": 0.250}
{"reaction": "CP(C)c1cc(C(N)=O)no1 + C = Cc1cc(P(C)C)on1 + NC=O", "type": "exchange of groups with methane", "heat_of_reaction_ev": 0.309, "gibbs_energy_of_reaction_ev": 0.199}
{"reaction": "CP(C)c1cc(Cl)no1 + ClCl = CP(CCl)c1cc(Cl)no1 + Cl", "type": "chlorination of a saturated carbon", "heat_of_reaction_ev": -1.073, "gibbs_energy_of_reaction_ev": -1.042}
{"reaction": "CP(C)c1cc(Cl)no1 + ClCl = CP(C)c1onc(Cl)c1Cl + Cl", "type": "chlorination of the aromatic ring", "heat_of_reaction_ev": -1.033, "gibbs_energy_of_reaction_ev": -1.011}